Electron affinities of radicals, calculated (isolated molecules, 298.15 K, ±0.5 kcal/mol):

radical             anion                electron affinity (kcal/mol)
[O]c1cccc(C2CC2)n1  [O-]c1cccc(C2CC2)n1  58.9